# Computed bond dissociation enthalpies of O=C(C=CCCl)Cc1ccc(C(F)(F)F)cc1 (isolated molecules, 298.15 K, from a machine-learned potential, ±3 kJ/mol)

bond: radicals formed, bond dissociation enthalpy (kJ/mol)
C-C: O=[C]Cc1ccc(C(F)(F)F)cc1 + [CH]=CCCl, 406
C-C: [CH]=CC(=O)Cc1ccc(C(F)(F)F)cc1 + [CH2]Cl, 413
C-Cl: [CH2]C=CC(=O)Cc1ccc(C(F)(F)F)cc1 + [Cl] (chlorine atom), 276
C-C: O=[C]C=CCCl + [CH2]c1ccc(C(F)(F)F)cc1, 299
C-C: [CH2]C(=O)C=CCCl + FC(F)(F)c1cc[c]cc1, 405
C-C: O=C(C=CCCl)Cc1cc[c]cc1 + F[C](F)F, 463
C-F: O=C(C=CCCl)Cc1ccc([C](F)F)cc1 + [F] (fluorine atom), 498
C-H: O=C([C]=CCCl)Cc1ccc(C(F)(F)F)cc1 + [H] (hydrogen atom), 453
C-H: O=C(C=[C]CCl)Cc1ccc(C(F)(F)F)cc1 + [H] (hydrogen atom), 461
C-H: O=C(C=C[CH]Cl)Cc1ccc(C(F)(F)F)cc1 + [H] (hydrogen atom), 337
C-H: O=C([CH]c1ccc(C(F)(F)F)cc1)C=CCCl + [H] (hydrogen atom), 356
C-H: O=C(C=CCCl)Cc1[c]cc(C(F)(F)F)cc1 + [H] (hydrogen atom), 474
C-H: O=C(C=CCCl)Cc1c[c]c(C(F)(F)F)cc1 + [H] (hydrogen atom), 478